Computed effects of one substituent (gas phase, 298.15 K, ±0.5 kcal/mol)

**Bond dissociation enthalpy**

substituent: molecule | product | bond dissociation enthalpy (kcal/mol)
methoxy: COc1cccc(CCC(C)C)c1 | [CH2]c1cccc(OC)c1 + [CH2]C(C)C | 77.2
aminomethyl: CC(C)CCc1cccc(CN)c1 | [CH2]C(C)C + [CH2]c1cccc(CN)c1 | 77.2
H: CC(C)CCc1ccccc1 | [CH2]C(C)C + [CH2]c1ccccc1 | 77.2
cyclopropyl: CC(C)CCc1cccc(C2CC2)c1 | [CH2]C(C)C + [CH2]c1cccc(C2CC2)c1 | 77.3
methylthio: CSc1cccc(CCC(C)C)c1 | [CH2]c1cccc(SC)c1 + [CH2]C(C)C | 77.3
tert-butyl: CC(C)CCc1cccc(C(C)(C)C)c1 | [CH2]C(C)C + [CH2]c1cccc(C(C)(C)C)c1 | 77.4
phenyl: CC(C)CCc1cccc(-c2ccccc2)c1 | [CH2]C(C)C + [CH2]c1cccc(-c2ccccc2)c1 | 77.6
bromo: CC(C)CCc1cccc(Br)c1 | [CH2]C(C)C + [CH2]c1cccc(Br)c1 | 77.6
formyl: CC(C)CCc1cccc(C=O)c1 | [CH2]C(C)C + [CH2]c1cccc(C=O)c1 | 77.7
acetoxy: CC(=O)Oc1cccc(CCC(C)C)c1 | [CH2]c1cccc(OC(C)=O)c1 + [CH2]C(C)C | 77.8
cyano: CC(C)CCc1cccc(C#N)c1 | [CH2]C(C)C + [CH2]c1cccc(C#N)c1 | 77.9
benzyl: CC(C)CCc1cccc(Cc2ccccc2)c1 | [CH2]C(C)C + [CH2]c1cccc(Cc2ccccc2)c1 | 78.2

**Proton affinity**

substituent: molecule | product | proton affinity (kcal/mol)
cyano: N#Cc1cnc(N)cn1 | N#Cc1cnc(N)c[nH+]1 | 204.6
fluoro: Nc1cnc(F)cn1 | Nc1c[nH+]c(F)cn1 | 206.6
chloro: Nc1cnc(Cl)cn1 | Nc1c[nH+]c(Cl)cn1 | 211.4
methylsulfonyl: CS(=O)(=O)c1cnc(N)cn1 | CS(=O)(=O)c1cnc(N)c[nH+]1 | 212.0
hydroxy: Nc1cnc(O)cn1 | Nc1c[nH+]c(O)cn1 | 213.6
formyl: Nc1cnc(C=O)cn1 | Nc1c[nH+]c(C=O)cn1 | 214.5
carboxy: Nc1cnc(C(=O)O)cn1 | Nc1c[nH+]c(C(=O)O)cn1 | 215.8
methylthio: CSc1cnc(N)cn1 | CSc1cnc(N)c[nH+]1 | 219.2
methoxycarbonyl: COC(=O)c1cnc(N)cn1 | COC(=O)c1cnc(N)c[nH+]1 | 221.4
phenyl: Nc1cnc(-c2ccccc2)cn1 | Nc1c[nH+]c(-c2ccccc2)cn1 | 223.6
acetamido: CC(=O)Nc1cnc(N)cn1 | CC(=O)Nc1cnc(N)c[nH+]1 | 225.4
benzyl: Nc1cnc(Cc2ccccc2)cn1 | Nc1c[nH+]c(Cc2ccccc2)cn1 | 227.2

cyanomethyl: N#CCC(N)CF | N#CCC([NH3+])CF | 207.9
ethynyl: C#CC(N)CF | C#CC([NH3+])CF | 212.4
H: NCCF | [NH3+]CCF | 213.2
allyl: C=CCC(N)CF | C=CCC([NH3+])CF | 219.6
2-oxopropyl: CC(=O)CC(N)CF | CC(=O)CC([NH3+])CF | 223.7
aminomethyl: NCC(N)CF | NCC([NH3+])CF | 225.1